Proton affinities of C#Cc1c(C(=O)O)cccc1C(C)(C)C, computed (isolated molecules, 298.15 K, from a machine-learned potential, ±0.6 kcal/mol)

| ion formed | atom | proton affinity (kcal/mol) |
| --- | --- | --- |
| C#Cc1c(C(O)=[OH+])cccc1C(C)(C)C | O | 211.0 |